# Calculated tautomers (isolated molecules, 298.15 K, machine-learned potential, ±0.02 eV)

tautomer A,tautomer B,ΔH (A to B) (eV),ΔG (A to B) (eV)
NC(=O)C1CCN(C(N)=O)C(=O)C1,N=C(O)N1CCC(=C(N)O)C=C1O,2.353,2.384
NC(=O)C1CCN(C(N)=O)C(=O)C1,N=C(O)C1CCN(C(N)=O)C(=O)C1,0.538,0.567
NC(=O)C1CCN(C(N)=O)C(=O)C1,N=C(O)N1CCC(=C(N)O)CC1=O,1.570,1.601
NC(=O)C1CCN(C(N)=O)C(=O)C1,N=C(O)C1C=C(O)N(C(N)=O)CC1,1.293,1.347